Bond strengths (computed, isolated molecules, 298.15 K, some bonds left out, ±2 kJ/mol)

C=CCCC(OC)(OC)S(C)=O:

bond	radicals formed	bond dissociation enthalpy (kJ/mol)
C-S	C=CCC[C](OC)OC + C[S]=O	195
C-S	C=CCCC(OC)(OC)[S]=O + methyl radical ([CH3])	219
C-C	allyl radical ([CH2]C=C) + [CH2]C(OC)(OC)S(C)=O	304
C-H	C=C[CH]CC(OC)(OC)S(C)=O + hydrogen atom ([H])	352
C-C	[CH2]CC=C + CO[C](OC)S(C)=O	355
C-O	C=CCC[C](OC)S(C)=O + methoxy radical (C[O])	355
C-H	C=CC[CH]C(OC)(OC)S(C)=O + hydrogen atom ([H])	399
C-H	[CH2]OC(CCC=C)(OC)S(C)=O + hydrogen atom ([H])	407
C-H	[CH2]S(=O)C(CCC=C)(OC)OC + hydrogen atom ([H])	413
C-C	vinyl radical ([CH]=C) + [CH2]CC(OC)(OC)S(C)=O	415
C-H	C=[C]CCC(OC)(OC)S(C)=O + hydrogen atom ([H])	450
C-H	[CH]=CCCC(OC)(OC)S(C)=O + hydrogen atom ([H])	465

CC#CC(C)(OC)OC:

bond	radicals formed	bond dissociation enthalpy (kJ/mol)
C-O	CC#C[C](C)OC + methoxy radical (C[O])	316
C-C	CC#C[C](OC)OC + methyl radical ([CH3])	336
C-O	CC#CC(C)([O])OC + methyl radical ([CH3])	353
C-H	[CH2]C#CC(C)(OC)OC + hydrogen atom ([H])	382
C-H	[CH2]OC(C)(C#CC)OC + hydrogen atom ([H])	408
C-H	[CH2]C(C#CC)(OC)OC + hydrogen atom ([H])	433
C-C	[C]#CC + CO[C](C)OC	494
C-C	methyl radical ([CH3]) + [C]#CC(C)(OC)OC	527

CC#CC(CBr)(OC)OC:

bond	radicals formed	bond dissociation enthalpy (kJ/mol)
C-Br	[CH2]C(C#CC)(OC)OC + bromine atom ([Br])	297
C-O	CC#C[C](CBr)OC + methoxy radical (C[O])	303
C-C	CC#C[C](OC)OC + [CH2]Br	327
C-O	CC#CC([O])(CBr)OC + methyl radical ([CH3])	360
C-H	[CH2]C#CC(CBr)(OC)OC + hydrogen atom ([H])	383
C-H	[CH2]OC(C#CC)(CBr)OC + hydrogen atom ([H])	407
C-H	CC#CC([CH]Br)(OC)OC + hydrogen atom ([H])	417
C-C	methyl radical ([CH3]) + [C]#CC(CBr)(OC)OC	531

CC#CCC(F)(OC)OC:

bond	radicals formed	bond dissociation enthalpy (kJ/mol)
C-C	[CH2]C#CC + CO[C](F)OC	338
C-O	CC#CCC([O])(F)OC + methyl radical ([CH3])	376
C-H	CC#C[CH]C(F)(OC)OC + hydrogen atom ([H])	380
C-H	[CH2]C#CCC(F)(OC)OC + hydrogen atom ([H])	381
C-O	CC#CC[C](F)OC + methoxy radical (C[O])	404
C-H	[CH2]OC(F)(CC#CC)OC + hydrogen atom ([H])	413
C-F	CC#CC[C](OC)OC + fluorine atom ([F])	513
C-C	methyl radical ([CH3]) + [C]#CCC(F)(OC)OC	527
C-C	[C]#CC + [CH2]C(F)(OC)OC	527

CC#CCC(OC)(OC)[Si](C)(C)C:

bond	radicals formed	bond dissociation enthalpy (kJ/mol)
C-O	CC#CCC([O])(OC)[Si](C)(C)C + methyl radical ([CH3])	279
C-C	[CH2]C#CC + CO[C](OC)[Si](C)(C)C	293
C-Si	CC#CC[C](OC)OC + C[Si](C)C	338
C-O	CC#CC[C](OC)[Si](C)(C)C + methoxy radical (C[O])	342
C-H	CC#C[CH]C(OC)(OC)[Si](C)(C)C + hydrogen atom ([H])	365
C-H	[CH2]C#CCC(OC)(OC)[Si](C)(C)C + hydrogen atom ([H])	379
C-Si	CC#CCC(OC)(OC)[Si](C)C + methyl radical ([CH3])	381
C-H	[CH2]OC(CC#CC)(OC)[Si](C)(C)C + hydrogen atom ([H])	399
C-H	[CH2][Si](C)(C)C(CC#CC)(OC)OC + hydrogen atom ([H])	424
C-C	[C]#CC + [CH2]C(OC)(OC)[Si](C)(C)C	514
C-C	methyl radical ([CH3]) + [C]#CCC(OC)(OC)[Si](C)(C)C	525

CC#CCC(OC)OC:

bond	radicals formed	bond dissociation enthalpy (kJ/mol)
C-C	[CH2]C#CC + CO[CH]OC	323
C-O	CC#CCC([O])OC + methyl radical ([CH3])	349
C-O	CC#CC[CH]OC + methoxy radical (C[O])	374
C-H	CC#C[CH]C(OC)OC + hydrogen atom ([H])	375
C-H	[CH2]C#CCC(OC)OC + hydrogen atom ([H])	381
C-H	[CH2]OC(CC#CC)OC + hydrogen atom ([H])	405
C-H	CC#CC[C](OC)OC + hydrogen atom ([H])	406
C-C	[C]#CC + [CH2]C(OC)OC	523
C-C	methyl radical ([CH3]) + [C]#CCC(OC)OC	526

CCC(CC(C)=O)(OC)OC:

bond	radicals formed	bond dissociation enthalpy (kJ/mol)
C-C	CC[C](OC)OC + [CH2]C(C)=O	341
C-O	CCC([O])(CC(C)=O)OC + methyl radical ([CH3])	346
C-C	[CH2]C(CC)(OC)OC + acetyl radical (C[C]=O)	350
C-C	CCC(C[C]=O)(OC)OC + methyl radical ([CH3])	356
C-C	ethyl radical ([CH2]C) + CO[C](CC(C)=O)OC	357
C-O	CC[C](CC(C)=O)OC + methoxy radical (C[O])	371
C-C	methyl radical ([CH3]) + [CH2]C(CC(C)=O)(OC)OC	380
C-H	CCC([CH]C(C)=O)(OC)OC + hydrogen atom ([H])	398
C-H	[CH2]C(=O)CC(CC)(OC)OC + hydrogen atom ([H])	401
C-H	[CH2]OC(CC)(CC(C)=O)OC + hydrogen atom ([H])	402
C-H	C[CH]C(CC(C)=O)(OC)OC + hydrogen atom ([H])	414
C-H	[CH2]CC(CC(C)=O)(OC)OC + hydrogen atom ([H])	424

CCC(CCCO)(OC)OC:

bond	radicals formed	bond dissociation enthalpy (kJ/mol)
C-O	CCC([O])(CCCO)OC + methyl radical ([CH3])	347
C-C	[CH2]CC(CC)(OC)OC + [CH2]O	359
C-C	ethyl radical ([CH2]C) + CO[C](CCCO)OC	361
C-C	CC[C](OC)OC + [CH2]CCO	367
C-C	methyl radical ([CH3]) + [CH2]C(CCCO)(OC)OC	376
C-O	CC[C](CCCO)OC + methoxy radical (C[O])	377
C-C	[CH2]C(CC)(OC)OC + [CH2]CO	378
C-O	[CH2]CCC(CC)(OC)OC + hydroxyl radical ([OH])	394
C-H	CCC(CC[CH]O)(OC)OC + hydrogen atom ([H])	399
C-H	[CH2]OC(CC)(CCCO)OC + hydrogen atom ([H])	403
C-H	CCC([CH]CCO)(OC)OC + hydrogen atom ([H])	405
C-H	C[CH]C(CCCO)(OC)OC + hydrogen atom ([H])	414
C-H	CCC(C[CH]CO)(OC)OC + hydrogen atom ([H])	418
C-H	[CH2]CC(CCCO)(OC)OC + hydrogen atom ([H])	419
O-H	CCC(CCC[O])(OC)OC + hydrogen atom ([H])	438